Conformers of O=C(O)CNC(=S)NCCO, computed (isolated molecules, atoms numbered as in the SMILES, hydrogens last, from a machine-learned potential, ±0.4 kJ/mol)

conformer: shape, ΔE (kJ/mol)
- 1: O1-C2-O3-H12 -3°; O1-C2-C4-N5 166°; C2-C4-N5-C6 -69°; C4-N5-C6-S7 -14°; N5-C6-N8-C9 7°; hydrogen bond N5-H···O11 2.06 Å, 0.00
- 2: O1-C2-O3-H12 0°; O1-C2-C4-N5 4°; C2-C4-N5-C6 175°; C4-N5-C6-S7 0°; N5-C6-N8-C9 21°; hydrogen bond N5-H···O11 2.26 Å, 0.33
- 3: O1-C2-O3-H12 1°; O1-C2-C4-N5 -9°; C2-C4-N5-C6 -82°; C4-N5-C6-S7 -13°; N5-C6-N8-C9 -33°; hydrogen bond N5-H···O11 1.93 Å, 3.42
- 4: O1-C2-O3-H12 0°; O1-C2-C4-N5 -1°; C2-C4-N5-C6 -180°; C4-N5-C6-S7 1°; N5-C6-N8-C9 -13°, 4.56
- 5: O1-C2-O3-H12 1°; O1-C2-C4-N5 -12°; C2-C4-N5-C6 -74°; C4-N5-C6-S7 -17°; N5-C6-N8-C9 -22°, 6.23